**Computed reaction thermochemistry (isolated molecules, 298.15 K, from a machine-learned potential, ±0.5 kcal/mol)**

reaction: ΔH (kcal/mol); ΔG (kcal/mol)
C=COC(C)C=C + Br ⇌ C=COC(C)C(C)Br: -19.3; -8.4
C=COC(C)C=C + Cl ⇌ C=CC(C)OC(C)Cl: -19.1; -8.6